Acidities of CN(C)C1(OC(=O)c2nn[nH]n2)CCC1 (calculated, isolated molecules, 298.15 K, machine-learned potential, ±3 kJ/mol):

{"ion_formed": "CN(C)C1(OC(=O)c2nn[n-]n2)CCC1", "atom": "N", "deprotonation_enthalpy_kj_per_mol": 1347}